# Vibrations of CC(=O)N[C@]1(C(C)(C)CC(=O)O)CC[C@@H](CO)S1, C12H21NO4S, calculated (isolated molecules, harmonic)

Frequencies (harmonic, cm-1): 29, 34, 43, 61, 76, 88, 92, 106, 125, 133, 204, 220, 228, 234, 250, 270, 290, 311, 314, 356, 374, 375, 402, 408, 414, 444, 456, 501, 517, 547, 575, 580, 592, 631, 657, 685, 734, 754, 796, 833, 898, 914, 934, 956, 960, 961, 984, 994, 998, 1007, 1034, 1053, 1058, 1058, 1101, 1109, 1137, 1160, 1182, 1207, 1220, 1230, 1247, 1249, 1289, 1298, 1304, 1326, 1330, 1352, 1369, 1395, 1398, 1405, 1408, 1423, 1426, 1472, 1476, 1485, 1495, 1496, 1497, 1503, 1507, 1517, 1519, 1524, 1744, 1807, 3012, 3040, 3042, 3051, 3056, 3081, 3089, 3091, 3097, 3105, 3114, 3114, 3130, 3135, 3137, 3153, 3158, 3159, 3630, 3763, 3795
Zero-point energy: 207.4 kcal/mol
Entropy at 298.15 K (vibrations below 60 cm^-1 counted as 60): 607.6 J/(mol K)
Rotational constants (GHz): 0.497, 0.285, 0.222